# Isomers, calculated (gas phase, 298.15 K)

## C7H11N3S (±0.5 kcal/mol)

isomer: enthalpy above the lowest of these (kcal/mol)
CSc1ccnc(N(C)C)n1: 0.0
c1nsc2c1CCCNCN2: 13.9
C1CSCCc2n[nH]nc2C1: 15.2
CC(C)CSc1cncnn1: 27.1
CSc1ccc(N(C)C)nn1: 30.3
C[C@@H]1C[C@H]1N(C)c1nncs1: 39.4

## C12H9NO2 (±0.7 kcal/mol)

O=C(O)c1cncc(-c2ccccc2)c1: 0.0
C=CCC(=O)C(=O)c1ccc(C#N)cc1: 42.3

## C7H11ClO3S (±0.2 kcal/mol)

CS(=O)(=O)[C@@H]1C[C@@H](Cl)CCC1=O: 0.0
CS(=O)(=O)[C@@H]1C[C@H](Cl)CCC1=O: 2.9